## Calculated conformers (gas phase, atoms numbered as in the SMILES, hydrogens last, machine-learned potential, ±0.1 kcal/mol)

### CSc1oc(C(C)C)cc1CN

| conformer | shape | relative energy (kcal/mol) |
| --- | --- | --- |
| 1 | C1-S2-C3-O4 74°; O4-C5-C6-C7 176°; C9-C10-C11-N12 74°; C10-C11-N12-H26 59° | 0.00 |
| 2 | C1-S2-C3-O4 -77°; O4-C5-C6-C7 62°; C9-C10-C11-N12 -56°; C10-C11-N12-H26 179° | 0.24 |
| 3 | C1-S2-C3-O4 -74°; O4-C5-C6-C7 61°; C9-C10-C11-N12 -76°; C10-C11-N12-H26 -60° | 0.27 |
| 4 | C1-S2-C3-O4 -96°; O4-C5-C6-C7 -176°; C9-C10-C11-N12 91°; C10-C11-N12-H26 -177° | 0.44 |
| 5 | C1-S2-C3-O4 69°; O4-C5-C6-C7 -61°; C9-C10-C11-N12 75°; C10-C11-N12-H26 -59° | 1.43 |

### CSc1oc(C(C)C)cc1NC(C)=O

| conformer | shape | relative energy (kcal/mol) |
| --- | --- | --- |
| 1 | C1-S2-C3-O4 80°; O4-C5-C6-C7 59°; C9-C10-N11-C12 -2°; C10-N11-C12-C13 178° | 0.00 |
| 2 | C1-S2-C3-O4 87°; O4-C5-C6-C7 -176°; C9-C10-N11-C12 -25°; C10-N11-C12-C13 6° | 3.04 |
| 3 | C1-S2-C3-O4 75°; O4-C5-C6-C7 -175°; C9-C10-N11-C12 30°; C10-N11-C12-C13 -6° | 3.13 |
| 4 | C1-S2-C3-O4 -80°; O4-C5-C6-C7 177°; C9-C10-N11-C12 -20°; C10-N11-C12-C13 5° | 3.14 |
| 5 | C1-S2-C3-O4 85°; O4-C5-C6-C7 -59°; C9-C10-N11-C12 -15°; C10-N11-C12-C13 5° | 3.35 |

### CSc1oc(C(F)(F)F)cc1Cl

| conformer | shape | relative energy (kcal/mol) |
| --- | --- | --- |
| 1 | C1-S2-C3-O4 71°; O4-C5-C6-F7 58° | 0.00 |
| 2 | C1-S2-C3-O4 0°; O4-C5-C6-F7 -60° | 0.73 |

16
CSc1oc(C(F)(F)F)cc1Cl conformer 1, 0.00 kcal/mol
C -1.0525 -2.8192 0.4614
S 0.7069 -2.4114 0.5900
C 0.6783 -0.7962 -0.0183
O 0.1100 0.1934 0.7436
C 0.2638 1.3485 0.0601
C -0.3064 2.5701 0.6894
F 0.2099 2.7940 1.8987
F -1.6305 2.4797 0.8389
F -0.0494 3.6313 -0.0745
C 0.9193 1.1638 -1.1092
C 1.1821 -0.2377 -1.1572
Cl 1.9653 -1.0641 -2.4235
H -1.3696 -2.8042 -0.5772
H -1.6456 -2.1319 1.0567
H -1.1569 -3.8252 0.8607
H 1.1752 1.9092 -1.8397

16
CSc1oc(C(F)(F)F)cc1Cl conformer 2, 0.73 kcal/mol
C -2.3977 -1.4315 -0.8710
S -2.5418 0.3446 -0.5964
C -0.9147 0.6949 -0.1127
O 0.0065 -0.3017 -0.0448
C 1.1751 0.2750 0.3551
C 2.3382 -0.6346 0.4976
F 2.1180 -1.5950 1.4011
F 3.4072 0.0595 0.8861
F 2.6386 -1.2491 -0.6510
C 1.0311 1.6059 0.5453
C -0.3353 1.8775 0.2390
Cl -1.1251 3.3877 0.2892
H -2.1327 -1.9440 0.0482
H -1.6689 -1.6436 -1.6466
H -3.3839 -1.7500 -1.1976
H 1.7856 2.3043 0.8583

### CSc1oc(C=O)cc1OC(C)=O

| conformer | shape | relative energy (kcal/mol) |
| --- | --- | --- |
| 1 | C1-S2-C3-O4 -68°; O4-C5-C6-O7 -179°; C8-C9-O10-C11 52°; C9-O10-C11-C12 -179° | 0.00 |
| 2 | C1-S2-C3-O4 49°; O4-C5-C6-O7 -1°; C8-C9-O10-C11 -43°; C9-O10-C11-C12 -179° | 0.15 |
| 3 | C1-S2-C3-O4 -1°; O4-C5-C6-O7 0°; C8-C9-O10-C11 -2°; C9-O10-C11-C12 -179° | 0.60 |